## Computed vibrations (gas phase, harmonic)

### C[C@@H]1C[C@@H]1C(=O)O, C5H8O2

Vibrational wavenumbers, cm⁻¹: 68, 170, 212, 242, 345, 409, 451, 612, 642, 752, 779, 820, 878, 912, 958, 1038, 1078, 1102, 1125, 1153, 1163, 1213, 1239, 1316, 1401, 1438, 1454, 1496, 1510, 1514, 1803, 3044, 3111, 3142, 3148, 3165, 3211, 3246, 3772
Zero-point energy: 330 kJ/mol
Entropy at 298.15 K (vibrations below 60 cm^-1 counted as 60): 346.9 J/(mol K)
Rotational constants (GHz): 4.502, 2.026, 1.827

### CC(=O)N[C@@H]1C(=O)NC(=O)[C@@H]1c1ccc(C)cc1, C13H14N2O3

Vibrational wavenumbers, cm⁻¹: 27, 34, 42, 46, 72, 80, 97, 113, 145, 153, 179, 228, 260, 324, 345, 356, 400, 413, 428, 435, 496, 526, 552, 612, 627, 639, 646, 654, 671, 704, 726, 766, 807, 831, 849, 855, 907, 931, 965, 976, 986, 1011, 1015, 1039, 1047, 1061, 1065, 1137, 1173, 1207, 1212, 1218, 1232, 1245, 1269, 1279, 1316, 1334, 1348, 1364, 1368, 1392, 1410, 1418, 1448, 1477, 1495, 1496, 1503, 1547, 1557, 1623, 1665, 1740, 1806, 1849, 3030, 3040, 3055, 3106, 3125, 3128, 3131, 3164, 3165, 3174, 3182, 3197, 3621, 3635
Zero-point energy: 670 kJ/mol
Entropy at 298.15 K (vibrations below 60 cm^-1 counted as 60): 560.0 J/(mol K)
Rotational constants (GHz): 0.528, 0.369, 0.273